# Calculated enthalpies of isomers (gas phase, 298.15 K, from a machine-learned potential, ±1.2 kJ/mol)

## C18H32FN3O

isomer                                                                   ΔH relative to the lowest isomer listed (kJ/mol)
C[C@@H]1CCCC[C@@H]1/C=N/[C@]1(O)CC[C@@H](NN)[C@@H]2C[C@@H](F)CC[C@H]21   0
C[C@@H]1CCCC[C@@H]1/C=N/[C@@]1(O)CC[C@@H](NN)[C@@H]2C[C@H](F)CC[C@H]21   1
C[C@@H]1CCCC[C@@H]1/C=N\[C@@]1(O)CC[C@H](NN)[C@H]2C[C@@H](F)CC[C@@H]21   6
C[C@@H]1CCCC[C@@H]1/C=N\[C@]1(O)CC[C@@H](NN)[C@@H]2C[C@@H](F)CC[C@@H]21  30

## C14H18O

isomer                            ΔH relative to the lowest isomer listed (kJ/mol)
C=C[C@@H]1CCC[C@H](Cc2ccccc2)O1   0
C=C[C@@H]1CCC[C@@H](Cc2ccccc2)O1  9